# Geometry and vibrations (computed, isolated molecules, Å, at the energy minimum)

## CC(C)/C=C\C(=O)COc1ccccc1, C13H16O2

Harmonic vibrations (cm^-1): 2, 31, 42, 44, 89, 142, 154, 222, 231, 252, 265, 279, 342, 344, 378, 418, 427, 463, 511, 522, 585, 621, 643, 697, 707, 765, 784, 797, 806, 837, 896, 904, 934, 955, 978, 980, 998, 1009, 1014, 1024, 1046, 1099, 1109, 1137, 1154, 1171, 1190, 1198, 1200, 1262, 1267, 1288, 1331, 1341, 1346, 1362, 1376, 1398, 1417, 1452, 1485, 1493, 1494, 1498, 1509, 1518, 1534, 1638, 1652, 1672, 1742, 3027, 3030, 3055, 3082, 3100, 3109, 3112, 3115, 3125, 3128, 3184, 3184, 3191, 3204, 3211, 3215
Zero-point energy: 685.1 kJ/mol
Entropy at 298.15 K (vibrations below 60 cm^-1 counted as 60): 509.8 J/(mol K)
Rotational constants (GHz): 0.900, 0.390, 0.318

31
C13H16O2
H 3.7675 1.9846 2.4385
H -3.7190 0.8609 -2.2650
H -3.1370 -0.8032 -2.4273
C 2.3749 -0.3447 0.4194
C -1.1558 0.7791 -1.3803
C 1.3904 -0.4134 2.6103
C 1.4640 -0.9081 1.3078
C 3.2052 0.6980 0.8306
C 1.6594 -1.7491 -1.3461
C -2.3657 0.2332 -0.6878
H 0.7949 0.6757 -2.1440
H -2.1063 -0.7097 -0.2090
H 3.9047 1.1140 0.1200
H -2.0700 1.4223 1.1075
H 0.6805 -0.8533 3.2964
C -2.8448 1.2272 0.3664
H -3.7228 0.8408 0.8833
H -1.2011 1.8387 -1.6195
O -0.6759 -2.1396 -1.3552
H -4.3633 -0.4042 -1.2166
H 1.7045 -2.6495 -0.7321
C 2.2095 0.6245 3.0270
C -3.4627 -0.0470 -1.7158
O 2.5313 -0.7415 -0.8800
H -3.1190 2.1772 -0.0964
H 0.8113 -1.7158 1.0128
H 2.1431 1.0009 4.0372
C 0.2039 -1.3053 -1.4510
H 2.0090 -1.9968 -2.3483
C 3.1204 1.1766 2.1274
C -0.0310 0.1276 -1.7101

## CCOCO, C3H8O2

Harmonic vibrations (cm^-1): 64, 156, 251, 284, 370, 406, 617, 823, 870, 1042, 1055, 1076, 1150, 1167, 1192, 1301, 1308, 1395, 1402, 1433, 1452, 1493, 1510, 1527, 1538, 3005, 3039, 3050, 3067, 3102, 3130, 3136, 3838
Zero-point energy: 300.6 kJ/mol
Entropy at 298.15 K (vibrations below 60 cm^-1 counted as 60): 326.5 J/(mol K)
Rotational constants (GHz): 14.463, 2.611, 2.451

13
C3H8O2
H 1.7860 0.8063 1.6590
H -2.1158 0.8169 -0.6676
H 1.7732 -0.8084 0.8846
H 0.0193 -0.3123 -1.2928
H -2.3795 -0.3782 0.6053
O 2.2169 0.6828 -0.3598
O 0.1274 0.3992 0.6433
C -1.9273 -0.2128 -0.3704
C 1.5063 0.2441 0.7690
H -2.4037 -0.8743 -1.0925
H -0.2412 -1.5138 -0.0213
H 2.0826 1.6297 -0.4377
C -0.4441 -0.4793 -0.3190

## O=C(O)C1=C[C@@H]1CO, C5H6O3

Harmonic vibrations (cm^-1): 56, 80, 126, 201, 250, 383, 424, 490, 534, 593, 616, 714, 724, 809, 900, 952, 1024, 1064, 1075, 1094, 1180, 1230, 1251, 1349, 1383, 1413, 1446, 1514, 1754, 1821, 2998, 3096, 3119, 3287, 3765, 3768
Zero-point energy: 278.0 kJ/mol
Entropy at 298.15 K (vibrations below 60 cm^-1 counted as 60): 373.5 J/(mol K)
Rotational constants (GHz): 3.559, 1.527, 1.115

14
C5H6O3
O -1.8800 -0.2990 1.3729
H -1.5929 1.6810 1.5860
C -0.5644 0.9916 -0.1791
H -1.3418 1.2872 -0.8768
H 1.6515 2.0602 -0.4892
C 0.8725 1.3215 -0.5179
O 1.9213 -1.5636 -1.5685
C 0.5116 0.0873 -0.6948
H -0.1413 0.7163 1.8945
C -1.0195 0.8196 1.2470
C 0.8194 -1.3275 -0.8441
H 2.0414 -2.5222 -1.5787
H -1.4273 -1.0569 0.9863
O 0.1495 -2.1954 -0.3376